## Bond lengths and angles, calculated (isolated molecules, atoms numbered as in the SMILES, hydrogens last)

### O=C(C[SiH3])[C@H](O)c1ccncc1

bond: length (Å)
O1=C2: 1.214
C2-C3: 1.492
C3-Si4: 1.894
C2-C5: 1.535
C5-O6: 1.395
C5-C7: 1.509
C7:C8: 1.389
C8:C9: 1.390
C9:N10: 1.334
N10:C11: 1.336
C11:C12: 1.389
C12:C7: 1.390

angle: value (degrees)
O1-C2-C3: 122.7
O1-C2-C5: 118.2
C3-C2-C5: 119.1
C2-C3-Si4: 113.1
C2-C5-O6: 109.3
C2-C5-C7: 109.7
O6-C5-C7: 111.7
C5-C7-C8: 121.6
C5-C7-C12: 120.5
C8-C7-C12: 117.9
C7-C8-C9: 119.0
C8-C9-N10: 123.7
C9-N10-C11: 116.7
N10-C11-C12: 124.0

### C[C@H](CC(=O)[C@]12CC[C@H]1CS2)O[C@H]1CCCNC1

bond: length (Å)
C1-C2: 1.517
C2-C3: 1.519
C3-C4: 1.514
C4=O5: 1.213
C4-C6: 1.495
C6-C7: 1.540
C7-C8: 1.551
C8-C9: 1.552
C9-C10: 1.528
C10-S11: 1.843
C2-O12: 1.426
O12-C13: 1.428
C13-C14: 1.526
C14-C15: 1.526
C15-C16: 1.527
C16-N17: 1.461
N17-C18: 1.457
C9-C6: 1.545
C18-C13: 1.521
S11-C6: 1.846

angle: value (degrees)
C1-C2-C3: 111.5
C1-C2-O12: 110.5
C3-C2-O12: 106.6
C2-C3-C4: 111.0
C3-C4-O5: 122.2
C3-C4-C6: 116.4
O5-C4-C6: 121.5
C4-C6-C7: 119.3
C4-C6-C9: 123.6
C4-C6-S11: 112.7
C7-C6-C9: 91.2
C7-C6-S11: 114.7
C9-C6-S11: 90.9
C6-C7-C8: 88.3

### CC(=O)c1csnc1N(C)CCc1cc[nH]c1

bond: length (Å)
C1-C2: 1.513
C2=O3: 1.217
C2-C4: 1.477
C4:C5: 1.374
C5:S6: 1.685
S6:N7: 1.643
N7:C8: 1.326
C8-N9: 1.375
N9-C10: 1.454
N9-C11: 1.459
C11-C12: 1.534
C12-C13: 1.498
C13:C14: 1.424
C14:C15: 1.373
C15:N16: 1.369
N16:C17: 1.371
C8:C4: 1.454
C17:C13: 1.377

angle: value (degrees)
C1-C2-O3: 120.0
C1-C2-C4: 117.0
O3-C2-C4: 122.9
C2-C4-C5: 120.5
C2-C4-C8: 130.0
C5-C4-C8: 109.1
C4-C5-S6: 110.5
C5-S6-N7: 95.2
S6-N7-C8: 110.6
N7-C8-N9: 118.0
N7-C8-C4: 114.6
N9-C8-C4: 127.4
C8-N9-C10: 114.8
C8-N9-C11: 120.6